Relaxed molecules: calculated positions (Å); atoms in no particular order

atom x y z
F1 -1.464 0.025 -2.709
H2 1.150 2.087 1.197
H3 1.945 0.670 0.486
C4 -0.247 0.689 -2.847
C5 0.986 1.153 0.667
H6 0.284 0.206 -3.662
H7 -0.798 -2.010 2.839
H8 -0.927 0.588 1.530
C9 0.307 1.509 -0.639
O10 -0.372 2.507 -0.764
H11 0.442 0.243 2.550
C12 -0.856 -2.128 1.758
N13 0.510 0.611 -1.657
H14 0.934 -0.268 -1.405
O15 0.875 -1.620 0.210
H16 -0.467 1.729 -3.063
H17 -1.867 -1.853 1.455
H18 -0.661 -3.157 1.478
C19 0.106 0.234 1.510
C20 0.118 -1.215 1.069

Bonds of each atom but hydrogen, with their lengths:
F1: C4 1.393
C4: F1 1.393, H6 1.086, N13 1.413, H16 1.085
C5: H2 1.086, H3 1.089, C9 1.514, C19 1.526
C9: C5 1.514, O10 1.214, N13 1.373
O10: C9 1.214
C12: H7 1.089, H17 1.091, H18 1.084, C20 1.502
N13: C4 1.413, C9 1.373, H14 1.008
O15: C20 1.214
C19: C5 1.526, H8 1.092, H11 1.093, C20 1.515
C20: C12 1.502, O15 1.214, C19 1.515

Double bonds: C9=O10, O15=C20

SMILES: CC(=O)CCC(=O)NCF

Atoms in the order of the SMILES: C12, C20, O15, C19, C5, C9, O10, N13, C4, F1

atom x y z
N1 -1.249 -1.193 0.828
C2 1.430 0.447 -0.703
H3 1.963 2.011 1.315
H4 -1.822 -1.313 1.643
O5 1.398 0.129 0.666
H6 0.208 1.712 1.290
C7 -1.888 -0.986 -0.349
S8 -0.146 0.929 -1.442
C9 1.184 1.266 1.488
H10 1.232 0.925 2.517
H11 2.103 1.289 -0.886
C12 -0.988 -0.673 -1.532
H13 1.804 -0.437 -1.216
H14 -1.620 -0.647 -2.415
H15 -0.234 -1.450 -1.658
O16 -3.093 -1.079 -0.484
H17 -0.282 -0.929 0.936

Bonds of each atom but hydrogen, with their lengths:
N1: H4 1.003, C7 1.355, H17 1.008
C2: O5 1.406, S8 1.806, H11 1.093, H13 1.088
O5: C2 1.406, C9 1.419
C7: N1 1.355, C12 1.519, O16 1.216
S8: C2 1.806, C12 1.812
C9: H3 1.092, O5 1.419, H6 1.091, H10 1.085
C12: C7 1.519, S8 1.812, H14 1.086, H15 1.090
O16: C7 1.216

Double bond: C7=O16

SMILES: COCSCC(N)=O

Atoms in the order of the SMILES: C9, O5, C2, S8, C12, C7, N1, O16

atom x y z
C1 1.700 0.249 2.041
C2 -4.084 -1.127 0.308
H3 -3.930 -2.191 0.449
H4 -0.377 -0.733 -3.002
H5 2.445 0.536 1.311
H6 -4.170 -0.876 -0.743
H7 -0.286 -0.509 2.354
H8 2.127 -1.885 -1.648
C9 -0.065 0.275 -2.731
H10 2.047 2.429 -1.868
H11 -4.953 -0.782 0.865
H12 0.761 2.680 -0.688
H13 0.472 0.709 -3.577
C14 0.015 -0.268 0.275
O15 -1.569 -1.640 -0.877
H16 1.267 0.010 4.091
H17 3.080 -0.561 -2.322
O18 -2.867 1.150 0.709
S19 -2.729 -0.246 1.015
H20 3.128 -0.894 -0.590
H21 2.352 2.140 -0.158
C22 1.607 2.042 -0.946
Si23 1.034 0.286 -1.229
H24 2.965 0.625 3.692
O25 -2.578 -0.669 2.380
C26 2.479 -0.869 -1.465
H27 -0.963 0.873 -2.568
C28 -1.306 -0.858 0.003
C29 1.997 0.297 3.346
C30 0.400 -0.192 1.573

Bonds of each atom but hydrogen, with their lengths:
C1: H5 1.082, C29 1.339, C30 1.450
C2: H3 1.084, H6 1.084, H11 1.088, S19 1.764
C9: H4 1.089, H13 1.092, Si23 1.861, H27 1.091
C14: Si23 1.899, C28 1.472, C30 1.356
O15: C28 1.206
O18: S19 1.436
S19: C2 1.764, O18 1.436, O25 1.437, C28 1.850
C22: H10 1.092, H12 1.091, H21 1.089, Si23 1.869
Si23: C9 1.861, C14 1.899, C22 1.869, C26 1.865
O25: S19 1.437
C26: H8 1.091, H17 1.091, H20 1.090, Si23 1.865
C28: C14 1.472, O15 1.206, S19 1.850
C29: C1 1.339, H16 1.082, H24 1.079
C30: C1 1.450, H7 1.087, C14 1.356

Double bonds: C1=C29, C14=C30, O15=C28, O18=S19, S19=O25

C30=C14 Z: C1 and Si23 on the same side

SMILES: C=C/C=C(/C(=O)S(C)(=O)=O)[Si](C)(C)C

Atoms in the order of the SMILES: C29, C1, C30, C14, C28, O15, S19, C2, O18, O25, Si23, C9, C26, C22

atom x y z
C1 -1.186 0.143 -2.432
H2 0.994 -1.544 0.078
N3 0.749 -1.283 1.023
C4 -0.059 0.416 2.482
H5 -0.973 -1.800 -1.386
C6 1.709 0.964 0.882
H7 1.521 -1.532 1.630
H8 -0.785 1.599 0.166
H9 -0.965 0.549 -3.406
C10 0.490 0.143 1.087
N11 2.675 1.565 0.676
H12 -1.472 -0.027 0.269
H13 -0.966 -0.160 2.658
C14 -0.564 0.538 0.044
F15 0.861 0.068 3.414
F16 -0.324 1.731 2.646
H17 0.282 -1.508 -2.675
H18 -2.215 0.241 -2.121
H19 0.794 0.726 -1.669
C20 -0.132 0.254 -1.369
C21 -0.439 -1.084 -1.992

Bonds of each atom but hydrogen, with their lengths:
C1: H9 1.078, H18 1.079, C20 1.501, C21 1.502
N3: H2 1.011, H7 1.013, C10 1.451
C4: C10 1.524, H13 1.089, F15 1.355, F16 1.351
C6: C10 1.484, N11 1.156
C10: N3 1.451, C4 1.524, C6 1.484, C14 1.535
N11: C6 1.156
C14: H8 1.091, C10 1.535, H12 1.093, C20 1.505
F15: C4 1.355
F16: C4 1.351
C20: C1 1.501, C14 1.505, H19 1.082, C21 1.508
C21: C1 1.502, H5 1.079, H17 1.080, C20 1.508

Triple bond: C6#N11

SMILES: N#C[C@](N)(CC1CC1)C(F)F

Atoms in the order of the SMILES: N11, C6, C10, N3, C14, C20, C1, C21, C4, F15, F16